Conformers (computed, isolated molecules, atoms numbered as in the SMILES, hydrogens last, ±0.004 eV)

**CC(=O)C[P@@H]Cc1ccc([N+](=O)[O-])cc1**

conformer,shape,relative energy (eV)
1,C1-C2-C4-P5 -93°; C2-C4-P5-C6 -59°; C4-P5-C6-C7 -74°; P5-C6-C7-C8 -75°; C9-C10-N11-O12 180°,0.000
2,C1-C2-C4-P5 91°; C2-C4-P5-C6 77°; C4-P5-C6-C7 55°; P5-C6-C7-C8 82°; C9-C10-N11-O12 0°,0.020
3,C1-C2-C4-P5 155°; C2-C4-P5-C6 75°; C4-P5-C6-C7 39°; P5-C6-C7-C8 79°; C9-C10-N11-O12 -177°,0.044
4,C1-C2-C4-P5 -92°; C2-C4-P5-C6 -62°; C4-P5-C6-C7 159°; P5-C6-C7-C8 80°; C9-C10-N11-O12 -1°,0.067

**CC(=O)C[P@@H]Cc1ccncc1**

conformer,shape,relative energy (eV)
1,C1-C2-C4-P5 90°; C2-C4-P5-C6 77°; C4-P5-C6-C7 55°; P5-C6-C7-C8 -97°,0.000
2,C1-C2-C4-P5 175°; C2-C4-P5-C6 70°; C4-P5-C6-C7 36°; P5-C6-C7-C8 -102°,0.019
3,C1-C2-C4-P5 -92°; C2-C4-P5-C6 -61°; C4-P5-C6-C7 159°; P5-C6-C7-C8 -95°,0.044
4,C1-C2-C4-P5 -86°; C2-C4-P5-C6 -45°; C4-P5-C6-C7 105°; P5-C6-C7-C8 75°,0.072
5,C1-C2-C4-P5 58°; C2-C4-P5-C6 66°; C4-P5-C6-C7 -88°; P5-C6-C7-C8 112°,0.091

**CC(=O)C[P@@H]P(C)C**

conformer,shape,relative energy (eV)
1,C1-C2-C4-P5 -70°; C2-C4-P5-P6 -34°; C4-P5-P6-C7 -70°,0.000
2,C1-C2-C4-P5 79°; C2-C4-P5-P6 80°; C4-P5-P6-C7 20°,0.009
3,C1-C2-C4-P5 88°; C2-C4-P5-P6 86°; C4-P5-P6-C7 -94°,0.025
4,C1-C2-C4-P5 111°; C2-C4-P5-P6 -55°; C4-P5-P6-C7 161°,0.035
5,C1-C2-C4-P5 -82°; C2-C4-P5-P6 -170°; C4-P5-P6-C7 175°,0.042